# Calculated reaction thermochemistry (gas phase, 298.15 K, ±0.8 kcal/mol)

reaction,type,ΔH (kcal/mol)
Cc1cccc(C(=O)OCC2CC2)c1 + chlorine (ClCl) ⇌ Cc1cccc(C(=O)OCC2(Cl)CC2)c1 + hydrogen chloride (Cl),chlorination of a saturated carbon,-29.4
Cc1cccc(C(=O)OCC=O)c1 + water (O) ⇌ Cc1cccc(C(=O)OCC(O)O)c1,hydration of the carbonyl group,-9.9